Calculated tautomers (isolated molecules, 298.15 K, from a machine-learned potential, ±2 kJ/mol):

{"tautomer_a": "CN(C)NC(Cl)C(=O)O", "tautomer_b": "CN(C)NC(Cl)=C(O)O", "delta_h_a_to_b_kj_per_mol": 100, "delta_g_a_to_b_kj_per_mol": 99}
{"tautomer_a": "COC(=O)C(NC=O)C(=O)O", "tautomer_b": "COC(=O)C(NC=O)=C(O)O", "delta_h_a_to_b_kj_per_mol": 23, "delta_g_a_to_b_kj_per_mol": 26}
{"tautomer_a": "COC(=O)C(NC=O)C(=O)O", "tautomer_b": "COC(O)=C(N=CO)C(=O)O", "delta_h_a_to_b_kj_per_mol": 97, "delta_g_a_to_b_kj_per_mol": 98}
{"tautomer_a": "COC(=O)C(NC=O)C(=O)O", "tautomer_b": "COC(O)=C(NC=O)C(=O)O", "delta_h_a_to_b_kj_per_mol": 52, "delta_g_a_to_b_kj_per_mol": 54}
{"tautomer_a": "COC(=O)C(NC=O)C(=O)O", "tautomer_b": "COC(=O)C(N=CO)=C(O)O", "delta_h_a_to_b_kj_per_mol": 86, "delta_g_a_to_b_kj_per_mol": 87}